Calculated positions (Å), relaxed molecules. Atoms in the order of the SMILES, hydrogens last

**C=CO[C@H](N)/C=C/OC(F)(F)F**

C4 [C@H]: H16, N5, C6 anticlockwise seen from O3
C6=C7 E: C4 and O8 on opposite sides

{"atoms": ["C", "C", "O", "C", "N", "C", "C", "O", "C", "F", "F", "F", "H", "H", "H", "H", "H", "H", "H", "H"],
 "positions": [[1.732, -0.488, -2.898], [1.171, 0.487, -2.18], [0.406, 0.386, -1.066], [0.119, -0.941, -0.602], [-0.851, -1.644, -1.386], [-0.364, -0.827, 0.809], [-0.429, 0.323, 1.462], [-0.879, 0.33, 2.772], [-0.995, 1.546, 3.337], [0.164, 2.205, 3.362], [-1.413, 1.38, 4.576], [-1.869, 2.321, 2.692], [2.325, -0.208, -3.753], [1.646, -1.539, -2.669], [1.291, 1.525, -2.455], [1.053, -1.507, -0.624], [-1.738, -1.158, -1.36], [-0.558, -1.722, -2.349], [-0.672, -1.746, 1.286], [-0.14, 1.276, 1.045]]}

**C#CC[C@H]1C[C@@H]1/C=C\c1ccc(C)cc1**

C7=C8 Z: C6 and C9 on the same side

{"atoms": ["C", "C", "C", "C", "C", "C", "C", "C", "C", "C", "C", "C", "C", "C", "C", "H", "H", "H", "H", "H", "H", "H", "H", "H", "H", "H", "H", "H", "H", "H", "H"],
 "positions": [[0.517, 3.538, 1.068], [1.103, 2.717, 1.728], [1.826, 1.704, 2.498], [2.605, 0.761, 1.612], [2.89, -0.626, 2.093], [1.883, -0.408, 0.987], [2.229, -0.836, -0.378], [1.377, -1.084, -1.383], [-0.084, -0.914, -1.361], [-0.704, 0.17, -0.733], [-2.089, 0.298, -0.741], [-2.899, -0.639, -1.378], [-4.396, -0.514, -1.362], [-2.278, -1.707, -2.028], [-0.897, -1.839, -2.025], [0.004, 4.266, 0.491], [1.112, 1.129, 3.091], [2.496, 2.198, 3.203], [3.36, 1.23, 0.996], [3.834, -1.077, 1.821], [2.511, -0.91, 3.065], [0.843, -0.509, 1.267], [3.287, -0.994, -0.566], [1.791, -1.472, -2.307], [-0.103, 0.935, -0.26], [-2.544, 1.151, -0.253], [-4.826, -0.817, -2.315], [-4.701, 0.51, -1.158], [-4.83, -1.15, -0.589], [-2.883, -2.44, -2.546], [-0.436, -2.673, -2.539]]}

**C=CC[C@H]1C(=O)NC(=O)[C@@H]1CO**

{"atoms": ["C", "C", "C", "C", "C", "O", "N", "C", "O", "C", "C", "O", "H", "H", "H", "H", "H", "H", "H", "H", "H", "H", "H"],
 "positions": [[1.956, -1.399, 2.048], [1.824, -0.215, 1.451], [1.75, -0.02, -0.029], [0.41, 0.575, -0.457], [0.385, 0.858, -1.949], [1.235, 1.392, -2.613], [-0.826, 0.39, -2.439], [-1.621, -0.219, -1.49], [-2.758, -0.586, -1.663], [-0.814, -0.31, -0.207], [-1.678, 0.083, 0.981], [-2.2, 1.392, 0.828], [2.001, -1.488, 3.123], [2.033, -2.311, 1.469], [1.751, 0.681, 2.061], [2.54, 0.653, -0.366], [1.901, -0.976, -0.535], [0.259, 1.54, 0.034], [-1.123, 0.536, -3.391], [-0.508, -1.355, -0.09], [-2.48, -0.646, 1.104], [-1.073, 0.089, 1.885], [-2.963, 1.336, 0.247]]}

**CC(C)C/C=C\S**

C5=C6 Z: C4 and S7 on the same side

{"atoms": ["C", "C", "C", "C", "C", "C", "S", "H", "H", "H", "H", "H", "H", "H", "H", "H", "H", "H", "H"],
 "positions": [[1.471, -1.746, 0.765], [0.36, -0.706, 0.807], [-0.95, -1.298, 0.301], [0.76, 0.53, -0.007], [-0.203, 1.664, 0.131], [-0.97, 2.161, -0.843], [-0.971, 1.533, -2.488], [2.41, -1.339, 1.142], [1.215, -2.619, 1.363], [1.638, -2.078, -0.261], [0.219, -0.389, 1.846], [-1.254, -2.147, 0.913], [-1.752, -0.562, 0.311], [-0.832, -1.648, -0.726], [0.864, 0.242, -1.057], [1.749, 0.862, 0.325], [-0.296, 2.116, 1.112], [-1.645, 2.984, -0.655], [-1.817, 2.44, -2.982]]}